**Computed effects of one substituent (isolated molecules, 298.15 K, machine-learned potential, ±0.02 eV)**

Bond dissociation enthalpy:

substituent	molecule	product	bond dissociation enthalpy (eV)
acetyl	CC(=O)c1ccc(C=O)cc1	CC(=O)c1[c]cc(C=O)cc1 + [H]	4.856
dimethoxyphosphoryl	COP(=O)(OC)c1ccc(C=O)cc1	COP(=O)(OC)c1[c]cc(C=O)cc1 + [H]	4.919
formyl	O=Cc1ccc(C=O)cc1	O=Cc1[c]cc(C=O)cc1 + [H]	4.922
methoxycarbonyl	COC(=O)c1ccc(C=O)cc1	COC(=O)c1[c]cc(C=O)cc1 + [H]	4.938
dimethoxyphosphoryloxy	COP(=O)(OC)Oc1ccc(C=O)cc1	COP(=O)(OC)Oc1[c]cc(C=O)cc1 + [H]	4.989

Proton affinity:

substituent	molecule	product	proton affinity (eV)
nitro	Cc1ccc(C(=N)C[N+](=O)[O-])cc1	Cc1ccc(C(=[NH2+])C[N+](=O)[O-])cc1	9.631
trifluoromethoxy	Cc1ccc(C(=N)COC(F)(F)F)cc1	Cc1ccc(C(=[NH2+])COC(F)(F)F)cc1	9.805
ethynyl	C#CCC(=N)c1ccc(C)cc1	C#CCC(=[NH2+])c1ccc(C)cc1	10.037
vinyl	C=CCC(=N)c1ccc(C)cc1	C=CCC(=[NH2+])c1ccc(C)cc1	10.155
dimethylphosphino	Cc1ccc(C(=N)CP(C)C)cc1	Cc1ccc(C(=[NH2+])CP(C)C)cc1	10.247